Reaction thermochemistry, calculated (gas phase, 298.15 K, ±2 to 6 kJ/mol):

| reaction | type | reaction enthalpy (kJ/mol) | Gibbs energy of reaction (kJ/mol) | log10 K |
| --- | --- | --- | --- | --- |
| CC(C)(C)Cc1cccc(CC(=O)O)c1 + methane (C) = ethane (CC) + CC(C)Cc1cccc(CC(=O)O)c1 | exchange of groups with methane | 21.4 | 14.2 | -2.5 |
| CC(C)(C)Cc1cccc(CC(=O)O)c1 + chlorine (ClCl) = CC(C)(C)Cc1cccc(C(Cl)C(=O)O)c1 + hydrogen chloride (Cl) | chlorination of a saturated carbon | -105.6 | -102.3 | 17.9 |
| CC(C)(C)Cc1cccc(CC(=O)O)c1 + chlorine (ClCl) = CC(C)(C)Cc1cc(Cl)cc(CC(=O)O)c1 + hydrogen chloride (Cl) | chlorination of the aromatic ring | -125.1 | -122.6 | 21.5 |
| CC(C)(C)Cc1cccc(CC(=O)O)c1 + nitric acid (O[N+](=O)[O-]) = CC(C)(C)Cc1cc(CC(=O)O)ccc1[N+](=O)[O-] + water (O) | nitration of the aromatic ring with nitric acid | -118.0 | -110.2 | 19.3 |
| CP(C)NCn1nccc1CC1CCCCCC2(C)CCCNC12 + chlorine (ClCl) = CP(C)NCn1ncc(Cl)c1CC1CCCCCC2(C)CCCNC12 + hydrogen chloride (Cl) | chlorination of the aromatic ring | -106.1 | -104.9 | 18.4 |
| CP(C)NCn1nccc1CC1CCCCCC2(C)CCCNC12 + nitric acid (O[N+](=O)[O-]) = CP(C)NCn1ncc([N+](=O)[O-])c1CC1CCCCCC2(C)CCCNC12 + water (O) | nitration of the aromatic ring with nitric acid | -112.0 | -104.3 | 18.3 |
| CP(C)NCn1nccc1CC1CCCCCC2(C)CCCNC12 + chlorine (ClCl) = CP(C)NCn1nccc1CC1(Cl)CCCCCC2(C)CCCNC21 + hydrogen chloride (Cl) | chlorination of a saturated carbon | -111.1 | -107.5 | 18.8 |
| CP(C)NCn1nccc1CC1CCCCCC2(C)CCCNC12 + chlorine (ClCl) = CP(C)NCn1nccc1CC1CCCCCC2(C)C(Cl)CCNC12 + hydrogen chloride (Cl) | chlorination of a saturated carbon | -118.1 | -113.8 | 19.9 |
| C#CC1CCCC(CC)N1 + chlorine (ClCl) = C#CC1CCCC(Cl)(CC)N1 + hydrogen chloride (Cl) | chlorination of a saturated carbon | -156.9 | -153.2 | 26.8 |
| C#CC1CCCC(CC)N1 + hydrogen ([H][H]) = C=CC1CCCC(CC)N1 | hydrogenation of the C#C bond to C=C | -174.3 | -137.9 | 24.2 |
| C#CC1CCCC(CC)N1 + chlorine (ClCl) = C#CC1CCCC(C(C)Cl)N1 + hydrogen chloride (Cl) | chlorination of a saturated carbon | -129.0 | -125.5 | 22.0 |
| C#CC1CCCC(CC)N1 + methane (C) = C#CC1CCCC(C)N1 + ethane (CC) | exchange of groups with methane | 9.7 | 6.4 | -1.1 |
| CC(=O)NCC(=O)C(C)=O + methylamine (CN) = CN=C(CNC(C)=O)C(C)=O + water (O) | imine formation with methylamine | -23.1 | -17.1 | 3.0 |
| CC(=O)NCC(=O)C(C)=O + water (O) = CC(=O)NCC(O)(O)C(C)=O | hydration of the carbonyl group | -49.0 | -1.1 | 0.2 |
| CC(=O)NCC(=O)C(C)=O + hydroxylamine (NO) = CC(=O)NCC(=O)C(C)=NO + water (O) | oxime formation | -66.6 | -61.8 | 10.8 |
| CC(=O)NCC(=O)C(C)=O + hydrogen ([H][H]) = CC(=O)NCC(O)C(C)=O | hydrogenation of the C=O bond | -95.6 | -56.2 | 9.8 |
| COC1=CCCS1(=O)=O + hydrogen ([H][H]) = COC1CCCS1(=O)=O | hydrogenation of the C=C bond | -124.2 | -86.9 | 15.2 |
| COC1=CCCS1(=O)=O + water (O) = COC1(O)CCCS1(=O)=O | addition of water to the C=C bond | -79.7 | -29.5 | 5.2 |
| COC1=CCCS1(=O)=O + hydrogen bromide (Br) = COC1C(Br)CCS1(=O)=O | addition of hydrogen bromide to the C=C bond | -63.4 | -16.8 | 3.0 |
| COC1=CCCS1(=O)=O + chlorine (ClCl) = O=S1(=O)CCC=C1OCCl + hydrogen chloride (Cl) | chlorination of a saturated carbon | -120.7 | -117.7 | 20.6 |
| NCc1ncn[nH]1 + methane (C) = methylamine (CN) + Cc1ncn[nH]1 | exchange of groups with methane | 22.5 | 11.6 | -2.0 |
| NCc1ncn[nH]1 + nitric acid (O[N+](=O)[O-]) = NCc1nc([N+](=O)[O-])n[nH]1 + water (O) | nitration of the aromatic ring with nitric acid | -95.5 | -90.7 | 15.9 |
| NCc1ncn[nH]1 + chlorine (ClCl) = NC(Cl)c1ncn[nH]1 + hydrogen chloride (Cl) | chlorination of a saturated carbon | -128.6 | -126.6 | 22.2 |
| NCc1ncn[nH]1 + chlorine (ClCl) = NCc1nc(Cl)n[nH]1 + hydrogen chloride (Cl) | chlorination of the aromatic ring | -113.6 | -111.5 | 19.5 |
| N#Cc1cocc1C=O + methylamine (CN) = CN=Cc1cocc1C#N + water (O) | imine formation with methylamine | -29.4 | -24.4 | 4.3 |
| N#Cc1cocc1C=O + water (O) = N#Cc1cocc1C(O)O | hydration of the carbonyl group | -24.1 | 23.4 | -4.1 |
| N#Cc1cocc1C=O + methane (C) = hydrogen cyanide (C#N) + Cc1cocc1C=O | exchange of groups with methane | 19.7 | 18.2 | -3.2 |
| N#Cc1cocc1C=O + chlorine (ClCl) = N#Cc1coc(Cl)c1C=O + hydrogen chloride (Cl) | chlorination of the aromatic ring | -104.1 | -101.9 | 17.9 |
| FC(F)(F)c1ccc(Oc2ccccc2)o1 + methane (C) = Cc1ccc(Oc2ccccc2)o1 + fluoroform (FC(F)F) | exchange of groups with methane | 2.6 | -6.4 | 1.1 |
| FC(F)(F)c1ccc(Oc2ccccc2)o1 + chlorine (ClCl) = FC(F)(F)c1ccc(Oc2ccc(Cl)cc2)o1 + hydrogen chloride (Cl) | chlorination of the aromatic ring | -119.5 | -116.9 | 20.5 |
| FC(F)(F)c1ccc(Oc2ccccc2)o1 + nitric acid (O[N+](=O)[O-]) = O=[N+]([O-])c1ccc(Oc2ccc(C(F)(F)F)o2)cc1 + water (O) | nitration of the aromatic ring with nitric acid | -125.8 | -119.1 | 20.9 |
| FC(F)(F)c1ccc(Oc2ccccc2)o1 + nitric acid (O[N+](=O)[O-]) = O=[N+]([O-])c1cc(C(F)(F)F)oc1Oc1ccccc1 + water (O) | nitration of the aromatic ring with nitric acid | -100.3 | -93.5 | 16.4 |
| O=C(O)CBCBr + methylamine (CN) = CNC(=O)CBCBr + water (O) | condensation of the acid with methylamine | -27.7 | -26.5 | 4.6 |
| O=C(O)CBCBr + chlorine (ClCl) = O=C(O)CBC(Cl)Br + hydrogen chloride (Cl) | chlorination of a saturated carbon | -109.7 | -107.4 | 18.8 |
| O=C(O)CBCBr + hydrogen chloride (Cl) = O=C(O)CBCCl + hydrogen bromide (Br) | exchange of bromine for chlorine | 15.9 | 12.9 | -2.3 |
| O=C(O)CBCBr + methanol (CO) = COC(=O)CBCBr + water (O) | esterification with methanol | -23.2 | -17.2 | 3.0 |
| CC(=O)Oc1cc(C(F)F)on1 + water (O) = acetic acid (CC(=O)O) + Oc1cc(C(F)F)on1 | hydrolysis of the C(=O)-O bond | -21.2 | -26.5 | 4.6 |
| CC(=O)Oc1cc(C(F)F)on1 + chlorine (ClCl) = CC(=O)Oc1cc(C(F)(F)Cl)on1 + hydrogen chloride (Cl) | chlorination of a saturated carbon | -115.5 | -111.2 | 19.5 |
| CC(=O)Oc1cc(C(F)F)on1 + nitric acid (O[N+](=O)[O-]) = CC(=O)Oc1noc(C(F)F)c1[N+](=O)[O-] + water (O) | nitration of the aromatic ring with nitric acid | -84.9 | -76.8 | 13.5 |
| CC(=O)Oc1cc(C(F)F)on1 + methane (C) = ethane (CC) + O=COc1cc(C(F)F)on1 | exchange of groups with methane | 46.6 | 45.4 | -8.0 |
| CSCC(=O)Nc1ccccc1 + water (O) = CSCC(=O)O + aniline (Nc1ccccc1) | hydrolysis of the C(=O)-N bond | 21.4 | 13.3 | -2.3 |
| CSCC(=O)Nc1ccccc1 + methane (C) = CCSC + O=CNc1ccccc1 | exchange of groups with methane | 44.0 | 33.0 | -5.8 |
| CSCC(=O)Nc1ccccc1 + nitric acid (O[N+](=O)[O-]) = CSCC(=O)Nc1ccc([N+](=O)[O-])cc1 + water (O) | nitration of the aromatic ring with nitric acid | -130.2 | -123.8 | 21.7 |
| CSCC(=O)Nc1ccccc1 + hydrogen peroxide (OO) = CS(=O)CC(=O)Nc1ccccc1 + water (O) | oxidation of the sulfur atom with hydrogen peroxide | -226.3 | -218.0 | 38.2 |
| C#CON=Cc1nnon1 + hydrogen ([H][H]) = C=CON=Cc1nnon1 | hydrogenation of the C#C bond to C=C | -237.4 | -200.5 | 35.1 |
| C#CON=Cc1nnon1 + hydrogen ([H][H]) = C#CONCc1nnon1 | hydrogenation of the C=N bond | -82.8 | -46.8 | 8.2 |
| C#CON=Cc1nnon1 + methane (C) = C#CON=C + Cc1nnon1 | exchange of groups with methane | -3.0 | -12.6 | 2.2 |